Conformers of C(=C\c1nc2c([nH]1)C[C@H]1CCC[C@@H]1C2)/c1ncccn1 (calculated, gas phase, atoms numbered as in the SMILES, hydrogens last, machine-learned potential, ±0.004 eV):

| conformer | shape | energy above the lowest (eV) |
| --- | --- | --- |
| 1 | C1-C2-C3-N4 180°; C2-C1-C15-N16 -1° | 0.000 |
| 2 | C1-C2-C3-N4 0°; C2-C1-C15-N16 180° | 0.010 |